# Acidities of O=C(O)NF, computed (isolated molecules, 298.15 K, from a machine-learned potential, ±1.7 kJ/mol)

ion formed: atom | deprotonation enthalpy (kJ/mol)
O=C([O-])NF: O | 1383
O=C(O)[N-]F: N | 1401